**Geometry (computed, isolated molecules, Å, at the energy minimum)**

44
C16H23N3O2
H 3.16 0.39 -2.09
H 0.65 -1.63 0.07
H -0.29 1.50 2.47
O -0.90 -3.37 2.19
H 1.78 2.71 0.62
H -0.45 2.50 -0.18
H 0.56 -1.42 2.81
C -0.85 1.48 -0.15
N -3.01 -4.27 0.50
H 3.71 2.15 -0.64
H -2.21 0.27 -1.30
C -1.67 1.21 -1.42
H 1.11 0.87 3.32
H 1.06 0.49 -3.46
C 0.34 0.50 -0.05
N -3.99 -4.27 -0.28
H 2.80 2.03 1.87
C 2.27 1.79 0.95
C 2.62 0.34 -1.14
C 1.25 0.69 1.18
C 3.28 1.29 -0.12
C -1.42 -2.54 1.49
C 0.43 0.33 -2.58
C 1.17 0.77 -1.33
H 1.85 -0.23 1.24
H 4.10 0.78 0.38
H -0.83 -1.21 -0.77
O -4.22 -2.93 -0.69
C -0.84 1.18 -2.70
H -0.88 -0.69 3.49
H -1.46 0.83 -3.53
C -0.99 -1.10 1.38
C -0.22 -0.67 2.63
H -1.91 -0.51 1.28
H 1.22 1.87 -1.41
H -2.44 1.98 -1.51
H 0.20 -0.73 -2.55
H -0.53 2.20 -2.95
C -2.57 -2.96 0.62
H -1.51 1.43 0.71
C -0.19 -0.94 0.07
C 0.45 0.70 2.47
N -3.30 -2.15 -0.09
H 2.68 -0.69 -0.80

Structure: O=C(c1nnon1)[C@H]1CC[C@@H]2CCC[C@H]3CCCC[C@@]32C1

28
C12H6F3N5O2
C 0.84 2.57 1.48
H 1.40 -3.60 -1.02
H 1.88 -2.34 -3.12
N -2.16 1.39 -2.17
O -3.50 0.10 -1.09
C 0.42 -2.46 1.26
C 0.04 0.30 1.00
H -0.68 0.23 2.99
F 1.33 1.98 2.57
C 1.26 -0.45 -2.28
C 0.74 -1.83 0.03
N -3.14 0.62 -2.34
F 0.30 3.72 1.85
C 0.55 -0.44 -0.10
C 1.24 -2.53 -1.09
C 1.50 -1.85 -2.24
H 1.45 0.11 -3.19
N -2.66 0.60 -0.16
F 1.87 2.83 0.67
O -0.62 3.35 -0.67
H -0.33 -2.21 3.24
C -0.79 2.24 -0.24
N 0.81 0.24 -1.26
C -0.07 -1.73 2.30
C -1.86 1.37 -0.82
C -0.28 -0.34 2.17
N -0.13 1.71 0.87
H 0.57 -3.53 1.35

Structure: O=C(c1nnon1)N(c1cccc2cccnc12)C(F)(F)F

11
C3F3N3OS
N 2.88 0.09 -0.86
C -1.69 -0.09 0.48
F -2.62 0.54 1.17
N 2.01 0.75 -0.18
S 2.18 -1.29 -1.47
O -0.29 1.74 1.13
C 0.80 0.11 -0.19
F -1.53 -1.30 1.01
N 0.72 -1.03 -0.85
F -2.10 -0.23 -0.77
C -0.36 0.70 0.54

Structure: O=C(c1nnsn1)C(F)(F)F

40
C14H18FN3O2S2
S -3.60 3.71 -1.67
H -2.29 -1.48 1.73
C -0.17 -0.54 0.16
C 0.31 0.49 1.17
H 1.24 0.77 -2.73
H -0.06 -0.94 -3.22
F 3.35 0.16 -1.29
C 1.83 0.55 1.35
H 2.84 2.06 -1.63
C 0.21 -2.43 2.01
C -0.41 -1.98 0.71
N -1.59 2.75 -0.77
H 2.06 0.86 2.38
H -2.56 -2.49 0.29
H -0.14 -2.71 -0.06
H 3.54 1.69 0.68
H 1.73 -3.44 1.34
N -3.85 2.35 -0.83
C 0.60 -0.54 -1.17
C 2.49 1.55 0.41
H 2.00 2.52 0.53
H -0.03 1.48 0.86
N -1.96 3.77 -1.47
O -2.97 0.77 1.56
H 2.27 -0.44 1.23
C 2.45 1.21 -1.06
O 1.61 -2.68 1.91
H -0.32 -2.28 -2.12
H -0.32 -3.32 2.36
H -0.18 0.30 2.13
C -0.33 -1.20 -2.20
C -2.65 1.97 -0.42
C -1.93 -1.73 0.73
S -2.01 -0.59 -1.89
C -2.49 0.75 0.45
H 0.10 -1.67 2.79
H 0.39 1.61 -1.45
C -1.74 -0.45 -0.10
C 1.11 0.82 -1.65
H 1.46 -1.20 -1.05

Structure: O=C(c1nnsn1)[C@]12C[C@H](CO)[C@]13CCC[C@@H](F)C[C@@H]3CS2